Enthalpies of isomers of C13H10F2N4O2 (calculated, gas phase, 298.15 K, machine-learned potential, ±0.3 kcal/mol)

isomer,enthalpy above the lowest of these (kcal/mol)
C#Cc1ccc(/C=N/O)c([C@@](O)(c2nc[nH]n2)C(F)F)c1,0.0
C#Cc1ccc(/C=N\O)c([C@@](O)(c2nc[nH]n2)C(F)F)c1,1.9